Isomers, computed (gas phase, 298.15 K):

**C9H17N3S (±1 kJ/mol)**

| isomer | ΔH relative to the lowest isomer listed (kJ/mol) |
| --- | --- |
| N[C@@H]1N[C@H]2C[C@@H]3NCCCC[C@@]32S1 | 0 |
| N[C@@H]1N[C@@H]2C[C@@H]3NCCCC[C@]32S1 | 19 |
| N[C@@H]1N[C@@H]2C[C@@H]3NCCCC[C@@]32S1 | 99 |
| N[C@@H]1N[C@@H]2C[C@H]3NCCCC[C@@]32S1 | 185 |

**C14H10N4O (±3 kJ/mol)**

| isomer | ΔH relative to the lowest isomer listed (kJ/mol) |
| --- | --- |
| O=C(Nc1cccnc1)c1ccc2nccnc2c1 | 0 |
| O=C(Nc1ccccc1)c1nnc2ccccc2n1 | 73 |

**C8H15NS (±0.8 kJ/mol)**

| isomer | ΔH relative to the lowest isomer listed (kJ/mol) |
| --- | --- |
| CN(/C=C/S)CC1CCC1 | 0 |
| CN(/C=C\S)CC1CCC1 | 9 |